**Computed conformers (gas phase, atoms numbered as in the SMILES, hydrogens last, ±0.004 eV)**

C[Si](C)(C)CC(=O)C(=O)CCc1ccccc1

conformer: shape | energy above the lowest (eV)
1: C1-Si2-C5-C6 -141°; Si2-C5-C6-O7 99°; C5-C6-C8-O9 -10°; C6-C8-C10-C11 -149°; C8-C10-C11-C12 67° | 0.000
2: C1-Si2-C5-C6 -67°; Si2-C5-C6-O7 -91°; C5-C6-C8-O9 6°; C6-C8-C10-C11 64°; C8-C10-C11-C12 51° | 0.017
3: C1-Si2-C5-C6 -48°; Si2-C5-C6-O7 -85°; C5-C6-C8-O9 4°; C6-C8-C10-C11 177°; C8-C10-C11-C12 179° | 0.059
4: C1-Si2-C5-C6 -51°; Si2-C5-C6-O7 -81°; C5-C6-C8-O9 -15°; C6-C8-C10-C11 -61°; C8-C10-C11-C12 -49° | 0.075
5: C1-Si2-C5-C6 174°; Si2-C5-C6-O7 86°; C5-C6-C8-O9 -3°; C6-C8-C10-C11 80°; C8-C10-C11-C12 -176° | 0.078

C[Si](C)(C)CC(=O)C(=O)CO

1: C1-Si2-C5-C6 -51°; Si2-C5-C6-O7 -85°; C5-C6-C8-O9 4°; C6-C8-C10-O11 -180°; C8-C10-O11-H25 0°; hydrogen bond O11-H···O9 2.06 Å | 0.000
2: C1-Si2-C5-C6 51°; Si2-C5-C6-O7 92°; C5-C6-C8-O9 -27°; C6-C8-C10-O11 -40°; C8-C10-O11-H25 66°; hydrogen bond O11-H···O7 2.11 Å | 0.054
3: C1-Si2-C5-C6 52°; Si2-C5-C6-O7 82°; C5-C6-C8-O9 9°; C6-C8-C10-O11 49°; C8-C10-O11-H25 -65°; hydrogen bond O11-H···O7 2.10 Å | 0.086

C[Si](C)(C)CC(=O)C(=O)COc1ccccc1

1: C1-Si2-C5-C6 174°; Si2-C5-C6-O7 85°; C5-C6-C8-O9 0°; C6-C8-C10-O11 -178°; C8-C10-O11-C12 74° | 0.000
2: C1-Si2-C5-C6 -171°; Si2-C5-C6-O7 -86°; C5-C6-C8-O9 4°; C6-C8-C10-O11 177°; C8-C10-O11-C12 77° | 0.015
3: C1-Si2-C5-C6 50°; Si2-C5-C6-O7 86°; C5-C6-C8-O9 -3°; C6-C8-C10-O11 -178°; C8-C10-O11-C12 180° | 0.023
4: C1-Si2-C5-C6 -54°; Si2-C5-C6-O7 95°; C5-C6-C8-O9 -38°; C6-C8-C10-O11 -57°; C8-C10-O11-C12 174° | 0.025

C[Si](C)(C)CC(=O)C(=O)CS

1: C1-Si2-C5-C6 -180°; Si2-C5-C6-O7 -91°; C5-C6-C8-O9 11°; C6-C8-C10-S11 72°; C8-C10-S11-H25 -77° | 0.000
2: C1-Si2-C5-C6 170°; Si2-C5-C6-O7 82°; C5-C6-C8-O9 8°; C6-C8-C10-S11 72°; C8-C10-S11-H25 -76° | 0.033
3: C1-Si2-C5-C6 69°; Si2-C5-C6-O7 -86°; C5-C6-C8-O9 4°; C6-C8-C10-S11 164°; C8-C10-S11-H25 31° | 0.066
4: C1-Si2-C5-C6 -68°; Si2-C5-C6-O7 86°; C5-C6-C8-O9 -7°; C6-C8-C10-S11 170°; C8-C10-S11-H25 24° | 0.066

C[Si](C)(C)CC(=O)C(=O)CS(C)(=O)=O

1: C1-Si2-C5-C6 53°; Si2-C5-C6-O7 -93°; C5-C6-C8-O9 12°; C6-C8-C10-S11 96°; C8-C10-S11-C12 71° | 0.000
2: C1-Si2-C5-C6 171°; Si2-C5-C6-O7 -93°; C5-C6-C8-O9 11°; C6-C8-C10-S11 71°; C8-C10-S11-C12 -108° | 0.003
3: C1-Si2-C5-C6 -67°; Si2-C5-C6-O7 80°; C5-C6-C8-O9 17°; C6-C8-C10-S11 95°; C8-C10-S11-C12 74° | 0.080
4: C1-Si2-C5-C6 -54°; Si2-C5-C6-O7 94°; C5-C6-C8-O9 -15°; C6-C8-C10-S11 -89°; C8-C10-S11-C12 157° | 0.091
5: C1-Si2-C5-C6 111°; Si2-C5-C6-O7 94°; C5-C6-C8-O9 23°; C6-C8-C10-S11 94°; C8-C10-S11-C12 73° | 0.098

C[Si](C)(C)CC(=O)C(=O)Cc1ccco1

1: C1-Si2-C5-C6 59°; Si2-C5-C6-O7 91°; C5-C6-C8-O9 -20°; C6-C8-C10-C11 -73°; C8-C10-C11-C12 87° | 0.000
2: C1-Si2-C5-C6 58°; Si2-C5-C6-O7 -94°; C5-C6-C8-O9 24°; C6-C8-C10-C11 83°; C8-C10-C11-C12 104° | 0.039
3: C1-Si2-C5-C6 49°; Si2-C5-C6-O7 88°; C5-C6-C8-O9 -10°; C6-C8-C10-C11 -171°; C8-C10-C11-C12 -108° | 0.083
4: C1-Si2-C5-C6 72°; Si2-C5-C6-O7 -82°; C5-C6-C8-O9 -9°; C6-C8-C10-C11 -77°; C8-C10-C11-C12 94° | 0.084
5: C1-Si2-C5-C6 -73°; Si2-C5-C6-O7 84°; C5-C6-C8-O9 -3°; C6-C8-C10-C11 177°; C8-C10-C11-C12 105° | 0.090